**Geometry and vibrations, computed (gas phase, Å, at the energy minimum)**

NCC/C=C/ON=O, C4H8N2O2:

Harmonic vibrations (cm^-1): 46, 94, 120, 127, 192, 236, 282, 344, 370, 421, 512, 659, 792, 820, 845, 901, 907, 955, 1002, 1115, 1129, 1169, 1179, 1237, 1302, 1330, 1344, 1377, 1427, 1482, 1522, 1654, 1702, 1752, 2976, 3040, 3080, 3094, 3165, 3195, 3504, 3592
Zero-point energy: 335 kJ/mol
Entropy at 298.15 K (vibrations below 60 cm^-1 counted as 60): 395.2 J/(mol K)
Rotational constants (GHz): 6.192, 0.741, 0.695

16
C4H8N2O2
H -1.039 0.515 -2.727
H -1.961 1.136 -0.568
N 0.641 -0.464 -2.003
H -0.359 -1.408 1.355
H -1.581 -0.586 -0.582
N 0.937 -1.401 3.315
C -0.283 0.598 0.622
H 1.172 -0.356 -2.856
C 0.008 -0.396 1.455
H 1.299 -0.406 -1.236
O 0.827 -0.183 2.543
H 0.141 1.577 0.812
C -0.357 0.594 -1.881
O 1.629 -1.237 4.238
C -1.144 0.413 -0.588
H 0.070 1.605 -1.899

NCC/C=C\ON=O, C4H8N2O2:

Harmonic vibrations (cm^-1): 32, 80, 110, 151, 185, 239, 305, 326, 401, 490, 558, 703, 756, 799, 836, 887, 894, 946, 1008, 1036, 1092, 1134, 1201, 1252, 1279, 1346, 1387, 1398, 1420, 1490, 1501, 1668, 1701, 1751, 3037, 3044, 3087, 3099, 3176, 3209, 3493, 3576
Zero-point energy: 335 kJ/mol
Entropy at 298.15 K (vibrations below 60 cm^-1 counted as 60): 393.9 J/(mol K)
Rotational constants (GHz): 4.104, 0.982, 0.871

16
C4H8N2O2
O 3.717 0.177 1.558
H 0.028 -1.511 -0.050
H 0.520 1.470 2.141
O 1.617 0.048 1.103
C -0.885 -0.914 -0.022
N 2.701 0.671 1.838
H -2.113 0.185 -1.415
H -1.379 -1.255 -2.089
C -0.731 0.207 0.955
H -1.618 0.743 1.268
N -0.153 0.415 -2.043
H 0.706 -0.117 -2.114
H 0.055 1.206 -1.446
C 0.423 0.646 1.449
C -1.193 -0.402 -1.436
H -1.696 -1.570 0.303

NCC/C=C/c1ccc(N)cc1, C10H14N2:

Harmonic vibrations (cm^-1): 21, 51, 70, 113, 162, 190, 253, 276, 309, 321, 359, 383, 414, 431, 483, 529, 565, 631, 652, 729, 791, 812, 826, 842, 852, 864, 904, 914, 951, 970, 990, 1003, 1032, 1090, 1118, 1129, 1146, 1171, 1198, 1215, 1242, 1305, 1315, 1324, 1338, 1348, 1360, 1378, 1425, 1469, 1481, 1522, 1558, 1628, 1653, 1656, 1673, 1705, 2970, 3033, 3075, 3090, 3132, 3139, 3168, 3169, 3184, 3193, 3499, 3567, 3588, 3670
Zero-point energy: 590 kJ/mol
Entropy at 298.15 K (vibrations below 60 cm^-1 counted as 60): 454.9 J/(mol K)
Rotational constants (GHz): 2.825, 0.347, 0.336

26
C10H14N2
H -0.625 0.646 2.515
C 0.296 -2.610 2.363
H 0.900 0.298 -1.835
H 1.333 -1.460 -0.651
H 0.019 1.890 0.613
H -1.902 1.520 -1.796
N 0.334 -3.768 3.143
H 1.293 -3.506 0.684
H -0.381 -3.810 3.851
C -0.207 -0.264 2.105
C 0.321 1.009 0.055
H -2.610 2.321 -3.022
C 0.878 -1.436 0.330
N -1.862 2.370 -2.344
C -0.567 2.466 -3.010
C 0.548 2.468 -1.969
C 0.859 -2.598 1.083
H -0.381 1.654 -3.725
H -0.664 -1.409 3.860
H 0.370 -4.622 2.612
H 0.368 3.279 -1.262
C -0.234 -1.424 2.867
H -0.541 3.402 -3.569
H 1.496 2.664 -2.475
C 0.621 1.163 -1.241
C 0.339 -0.241 0.820

NCC/C=C\c1ccc(N)cc1, C10H14N2:

Harmonic vibrations (cm^-1): 17, 56, 76, 124, 172, 192, 253, 282, 310, 312, 382, 411, 418, 438, 498, 544, 623, 640, 672, 707, 747, 780, 831, 839, 844, 868, 886, 892, 958, 976, 994, 1020, 1033, 1047, 1092, 1120, 1145, 1164, 1199, 1223, 1248, 1274, 1307, 1332, 1346, 1356, 1388, 1398, 1440, 1466, 1480, 1502, 1558, 1624, 1656, 1668, 1674, 1694, 3014, 3039, 3082, 3094, 3124, 3149, 3168, 3171, 3184, 3196, 3489, 3566, 3570, 3669
Zero-point energy: 590 kJ/mol
Entropy at 298.15 K (vibrations below 60 cm^-1 counted as 60): 451.2 J/(mol K)
Rotational constants (GHz): 1.932, 0.432, 0.422

26
C10H14N2
H -1.194 -0.048 -3.023
H 0.333 -2.529 2.150
H 0.847 -0.772 -3.972
C 0.925 1.531 -0.059
H 0.733 -0.769 -1.473
N -0.585 0.635 -3.456
C 0.655 -0.689 1.100
H 2.359 -0.503 -2.094
H -2.483 0.599 2.926
C 1.447 1.238 -1.258
H -1.358 -2.687 3.857
C -1.602 0.232 2.414
H 1.556 -1.048 0.624
N -1.900 -1.937 3.461
H 1.947 2.044 -1.788
C 0.221 0.616 0.853
C -1.172 -1.078 2.636
C 1.363 -0.056 -2.006
C -0.028 -1.524 1.974
C 0.794 0.161 -3.412
C -0.909 1.062 1.546
H -2.446 -1.470 4.165
H 1.416 0.883 -3.946
H 1.011 2.556 0.286
H -0.674 1.478 -2.902
H -1.256 2.076 1.395

NCC/C=C/c1ccccc1, C10H13N:

Harmonic vibrations (cm^-1): 24, 58, 81, 124, 174, 238, 272, 332, 347, 409, 419, 463, 538, 613, 627, 703, 756, 816, 842, 849, 856, 903, 915, 930, 987, 991, 1002, 1005, 1018, 1051, 1098, 1119, 1130, 1171, 1173, 1200, 1216, 1238, 1312, 1324, 1338, 1346, 1359, 1379, 1425, 1478, 1486, 1521, 1533, 1626, 1650, 1654, 1707, 2972, 3034, 3077, 3092, 3134, 3142, 3173, 3180, 3190, 3198, 3208, 3500, 3589
Zero-point energy: 546 kJ/mol
Entropy at 298.15 K (vibrations below 60 cm^-1 counted as 60): 428.4 J/(mol K)
Rotational constants (GHz): 2.949, 0.462, 0.439

24
C10H13N
C 0.929 0.902 -0.142
H 3.313 0.501 -2.529
C 2.533 2.398 -1.894
C 1.830 0.268 -1.005
H -0.611 -2.678 2.190
H 3.151 2.971 -2.571
H -1.432 -1.144 2.500
H -2.050 -3.070 0.224
C 1.650 3.040 -1.036
H -3.956 -1.571 -0.017
H 1.575 4.119 -1.041
N -3.146 -1.240 0.489
H -2.982 -2.909 1.711
H 1.924 -0.809 -0.990
C 2.621 1.008 -1.872
C 0.860 2.297 -0.166
H -0.444 0.771 1.533
C 0.056 0.166 0.782
H 0.173 2.801 0.501
H -2.589 -0.701 -0.163
C -2.363 -2.360 1.001
C -0.190 -1.149 0.769
H 0.271 -1.775 0.010
C -1.122 -1.836 1.717

NCC/C=C/c1cccs1, C8H11NS:

Harmonic vibrations (cm^-1): 30, 58, 95, 104, 167, 243, 294, 318, 338, 398, 475, 526, 585, 635, 694, 706, 764, 801, 843, 846, 872, 883, 898, 914, 981, 1026, 1046, 1064, 1099, 1128, 1170, 1232, 1238, 1264, 1312, 1330, 1356, 1390, 1397, 1401, 1476, 1483, 1500, 1564, 1668, 1703, 3018, 3041, 3069, 3093, 3125, 3145, 3209, 3226, 3256, 3494, 3577
Zero-point energy: 458 kJ/mol
Entropy at 298.15 K (vibrations below 60 cm^-1 counted as 60): 424.9 J/(mol K)
Rotational constants (GHz): 2.967, 0.493, 0.473

21
C8H11NS
H 2.508 1.195 -1.736
C 2.184 -0.398 -3.242
C -0.570 0.033 2.301
C 0.665 0.139 0.125
C 1.072 -0.316 -1.193
H -2.098 2.266 1.686
N -2.534 1.382 1.454
H -2.632 -0.568 2.149
C 1.990 0.289 -2.014
C -2.071 0.343 2.363
H -2.247 1.165 0.507
H 2.865 -0.079 -4.015
S 0.439 -1.737 -1.939
C 1.407 -1.516 -3.337
H -0.002 0.939 2.526
C -0.162 -0.496 0.965
H -0.333 -0.702 3.076
H -0.597 -1.447 0.666
H -2.333 0.642 3.378
H 1.347 -2.218 -4.150
H 1.101 1.084 0.433